Isomers of C8H15PS, computed (gas phase, 298.15 K, ±1.9 kJ/mol)

{"isomer": "C=C[C@H](C)S/C=C/P(C)C", "delta_h_relative_to_the_lowest_isomer_listed_kj_per_mol": 0}
{"isomer": "CP(C)C(=S)CC1CCC1", "delta_h_relative_to_the_lowest_isomer_listed_kj_per_mol": 9}
{"isomer": "CS/C(=C/P(C)C)C1CC1", "delta_h_relative_to_the_lowest_isomer_listed_kj_per_mol": 27}
{"isomer": "CS/C=C(\\C1CC1)P(C)C", "delta_h_relative_to_the_lowest_isomer_listed_kj_per_mol": 29}